Tautomeric equilibria, computed (isolated molecules, 298.15 K, ±1.5 kJ/mol)

tautomer A,tautomer B,ΔH (A to B) (kJ/mol),ΔG (A to B) (kJ/mol)
NC=C(CO)C1CC1,N=CC(CO)C1CC1,-10,-8